Enthalpies of isomers (computed, isolated molecules, 298.15 K)

C17H22N2O (±0.9 kcal/mol):

isomer: enthalpy above the lowest of these (kcal/mol)
C=Cc1cccc(NCCc2cc(OCC)n(C)c2)c1: 22.8
O=C(N[C@@]12CNCC[C@H]1[C@@H]1CC[C@@H]1C2)c1ccccc1: 0.0

C9H18O3S2 (±0.2 kcal/mol):

CO[C@@H]1CC[C@H](S(C)(=O)=O)[C@H](SC)C1: 1.4
CO[C@@H]1CC[C@H](S(C)(=O)=O)[C@@H](SC)C1: 0.7
CO[C@@H]1CC[C@@H](S(C)(=O)=O)[C@H](SC)C1: 0.4
CO[C@@H]1CC[C@@H](S(C)(=O)=O)[C@@H](SC)C1: 0.0

C10H12N2 (±0.2 kcal/mol):

c1ccc2c(c1)N[C@@H]1NCC[C@@H]21: 20.5
c1ccc2c(c1)N[C@@H]1NCC[C@H]21: 0.0

C8H14N2O3S (±0.2 kcal/mol):

COC(=O)[C@@H]1SCC[C@@H]1N(C)C(N)=O: 2.9
COC(=O)[C@@H]1SCC[C@H]1N(C)C(N)=O: 0.0

C3H7NO2S (±0.3 kcal/mol):

NS(=O)(=O)C1CC1: 26.9
CCN(S)C(=O)O: 0.0

C8H13F2NO (±0.5 kcal/mol):

CO/C(CC(F)F)=N/CC1CC1: 27.9
FC(F)[C@@H]1C[C@@H]2COCN[C@@H]2C1: 0.0

C3H6BrN (±0.15 kcal/mol):

N/C=C/CBr: 1.1
N/C=C\CBr: 0.0

C12H11NO3 (±0.3 kcal/mol):

CC(=O)OCO/C=C/c1ccc(C#N)cc1: 0.4
CC(=O)OCO/C=C\c1ccc(C#N)cc1: 0.0